Geometry, calculated (isolated molecules, Å, at the energy minimum)

18
C6H7NO3S
H -0.534 0.827 -1.889
H 0.026 2.440 -1.450
H -2.472 -1.649 1.551
O -1.385 -1.206 -1.021
O -0.236 -2.935 0.349
H -1.797 0.001 1.478
C -1.561 -1.055 1.566
N 2.424 1.028 -2.944
H -0.988 -1.269 2.464
C 1.478 1.202 -2.304
O 0.614 2.486 1.839
C 0.560 0.885 -0.052
H 1.469 -0.987 -0.585
C 0.596 1.740 0.949
S -0.642 -1.577 0.150
C 0.295 1.385 -1.455
C 0.835 -0.565 0.199
H 1.318 -0.752 1.157
SMILES: CS(=O)(=O)CC(=C=O)CC#N

24
C9H13ClO
H -0.023 2.199 0.302
H 1.029 1.282 -2.443
Cl -0.385 -4.201 1.240
C 0.864 0.364 -0.487
C -1.697 -1.741 1.241
H 0.310 -0.335 -2.467
H -1.945 1.399 1.688
O 0.342 -1.878 0.345
C -0.078 -0.571 0.224
C 2.266 -0.242 -0.549
H -2.113 1.389 -0.064
C -0.652 -2.549 0.959
C 0.942 1.697 0.262
H 2.934 0.458 -1.052
H -0.639 1.045 -1.909
H -3.239 0.480 0.931
C -1.327 -0.441 0.754
H 1.292 1.546 1.283
C 0.357 0.603 -1.915
H 2.656 -0.433 0.450
H -2.614 -2.027 1.724
H 2.272 -1.180 -1.100
H 1.643 2.360 -0.247
C -2.196 0.775 0.830
SMILES: Cc1cc(Cl)oc1C(C)(C)C

22
C8H9NO3S
C 1.867 0.805 -1.519
O -2.082 -0.116 -1.226
H -2.873 -2.369 2.917
N -0.714 0.158 -1.280
O 1.292 2.708 -2.800
C -1.874 -1.351 1.235
C -1.964 -1.953 2.513
H 2.957 0.871 -1.526
H -2.390 0.259 -2.054
H 1.674 0.653 0.605
C 1.352 2.218 -1.546
C -0.606 -0.891 0.944
H 1.955 -0.883 -0.198
C 1.415 0.063 -0.275
S 0.463 -1.212 2.269
H -2.699 -1.257 0.553
O 1.067 2.874 -0.579
H 0.995 3.623 -2.715
C -0.067 -0.225 -0.239
H -0.560 -2.329 4.167
C -0.773 -1.946 3.184
H 1.562 0.300 -2.431
SMILES: O=C(O)CC/C(=N/O)c1cccs1

22
C8H9NO3S
H 1.135 -0.689 -0.794
H 1.487 -1.509 0.714
C 0.740 -0.915 0.193
S -0.072 3.067 1.096
C 0.186 1.794 -1.112
N 0.456 0.415 2.242
H 0.350 1.008 -1.833
C -0.363 -2.945 -0.781
H -1.286 -4.449 -1.389
H -0.486 4.988 -0.342
C -0.104 3.138 -1.465
H 0.647 -0.635 3.761
C 0.496 0.351 0.959
H -0.186 3.492 -2.480
C -0.265 3.934 -0.367
H -0.916 -2.023 1.044
O -1.485 -3.693 -0.822
O 0.678 -0.840 2.824
O 0.641 -3.250 -1.368
H -1.343 -1.121 -0.392
C 0.239 1.599 0.247
C -0.550 -1.717 0.064
SMILES: O=C(O)CC/C(=N\O)c1cccs1

16
C6H6F3N
H 0.095 0.328 -1.305
F 1.774 -1.919 2.282
C -2.910 2.217 -1.574
C -0.875 1.760 0.086
H -0.149 2.572 0.001
H 0.964 -1.610 -0.866
H -3.723 2.394 -2.234
C 1.984 -1.794 0.974
F 2.818 -0.765 0.794
C -1.996 2.027 -0.814
H -1.208 1.715 1.121
C -0.194 0.467 -0.258
C 0.702 -1.609 0.196
H 0.075 -2.473 0.412
N 0.027 -0.408 0.630
F 2.615 -2.899 0.556
SMILES: C#CC/C=N/CC(F)(F)F

16
C6H6F3N
F -0.630 1.052 -2.123
F 1.375 1.472 -2.785
H -2.233 0.017 4.378
C 1.081 -0.322 -1.268
C 0.550 0.495 -2.424
C -0.663 -0.467 1.036
H 0.371 -1.136 -1.111
H 2.031 -0.744 -1.590
H -1.388 -0.265 0.245
F 0.359 -0.292 -3.490
C 0.533 0.456 0.871
H 0.736 1.123 1.704
C -1.790 -0.126 3.424
H -0.348 -1.506 0.920
C -1.298 -0.296 2.339
N 1.314 0.536 -0.126
SMILES: C#CC/C=N\CC(F)(F)F